**Weakest bonds (calculated, isolated molecules, 298.15 K, ±0.5 kcal/mol)**

molecule	weakest bond	bond dissociation enthalpy (kcal/mol)
CC(CCS)N[N+](=O)[O-]	N-N	50.6
CC(=O)OCC(C)N[N+](=O)[O-]	N-N	51.6
O=C(CCCCO)OO	O-O	45.8
COOCC(C)(C)C	O-O	37.1
CC(=O)OOC(=O)Cc1ccccc1	O-O	34.9
O=[N+]([O-])Nc1ccccc1	N-N	34.8
C#CCC(O)CN[N+](=O)[O-]	N-N	50.5